**Deprotonation enthalpies, calculated (gas phase, 298.15 K, ±0.5 kcal/mol)**

**C#CCC1CC1CC**

| ion formed | atom | deprotonation enthalpy (kcal/mol) |
| --- | --- | --- |
| [C-]#CCC1CC1CC | C | 378.6 |

**CS(N)(=O)=O**

| ion formed | atom | deprotonation enthalpy (kcal/mol) |
| --- | --- | --- |
| CS([NH-])(=O)=O | N | 346.7 |
| [CH2-]S(N)(=O)=O | C | 369.1 |

**OCc1cocc1CO**

| ion formed | atom | deprotonation enthalpy (kcal/mol) |
| --- | --- | --- |
| [O-]Cc1cocc1CO | O | 354.6 |

**C=CCCS**

| ion formed | atom | deprotonation enthalpy (kcal/mol) |
| --- | --- | --- |
| C=CCC[S-] | S | 352.8 |

**CSCC(=O)C=[N+]=[N-]**

| ion formed | atom | deprotonation enthalpy (kcal/mol) |
| --- | --- | --- |
| CS[CH-]C(=O)C=[N+]=[N-] | C | 354.5 |